Calculated enthalpies of isomers of C7H12O3 (gas phase, 298.15 K, ±0.009 eV)

isomer	ΔH relative to the lowest isomer listed (eV)
OCCCO/C=C\[C@@H]1CO1	0.000
OCCCO/C=C/[C@@H]1CO1	0.002